## Reaction enthalpies from bond strengths, calculated (isolated molecules, 298.15 K, bond dissociation enthalpies in kcal/mol, machine-learned potential, ±0.5 kcal/mol)

CC(CBr)OC(=O)CC(F)(F)F + hydrogen, [H][H] -> O=C(CC(F)(F)F)OCCBr + methane, C: ΔH -8.2 kcal/mol
  broken: C-C in CC(CBr)OC(=O)CC(F)(F)F 87.8, H-H in hydrogen, [H][H] 104.1
  formed: C-H in O=C(CC(F)(F)F)OCCBr 95.4, C-H in methane, C 104.7